Reaction thermochemistry (calculated, isolated molecules, 298.15 K, ±0.03 eV):

{"reaction": "C=CCC(=O)Nc1cccc(S)c1 + methane, C → propene, C=CC + CC(=O)Nc1cccc(S)c1", "type": "exchange of groups with methane", "heat_of_reaction_ev": 0.126}
{"reaction": "C=CCC(=O)Nc1cccc(S)c1 + hydrogen bromide, Br → CC(Br)CC(=O)Nc1cccc(S)c1", "type": "addition of hydrogen bromide to the C=C bond", "heat_of_reaction_ev": -0.815}
{"reaction": "C=CCC(=O)Nc1cccc(S)c1 + hydrogen chloride, Cl → CC(Cl)CC(=O)Nc1cccc(S)c1", "type": "addition of hydrogen chloride to the C=C bond", "heat_of_reaction_ev": -0.741}
{"reaction": "C=CCC(=O)Nc1cccc(S)c1 + water, O → O=C(CCCO)Nc1cccc(S)c1", "type": "addition of water to the C=C bond", "heat_of_reaction_ev": -0.438}